Effects of one substituent (calculated, gas phase, 298.15 K, ±2 kJ/mol):

**Bond dissociation enthalpy**

| substituent | molecule | product | bond dissociation enthalpy (kJ/mol) |
| --- | --- | --- | --- |
| hydroxymethyl | CC(=O)OCCCCCCO | CC(=O)OC[CH]CCCCO + [H] | 406 |
| methylsulfonyl | CC(=O)OCCCCCS(C)(=O)=O | CC(=O)OC[CH]CCCS(C)(=O)=O + [H] | 407 |
| acetyl | CC(=O)CCCCCOC(C)=O | CC(=O)CCC[CH]COC(C)=O + [H] | 408 |
| cyano | CC(=O)OCCCCCC#N | CC(=O)OC[CH]CCCC#N + [H] | 408 |
| acetoxy | CC(=O)OCCCCCOC(C)=O | CC(=O)OC[CH]CCCOC(C)=O + [H] | 411 |
| methoxy | COCCCCCOC(C)=O | COCCC[CH]COC(C)=O + [H] | 413 |
| amino | CC(=O)OCCCCCN | CC(=O)OC[CH]CCCN + [H] | 414 |
| formyl | CC(=O)OCCCCCC=O | CC(=O)OC[CH]CCCC=O + [H] | 415 |
| phenyl | CC(=O)OCCCCCc1ccccc1 | CC(=O)OC[CH]CCCc1ccccc1 + [H] | 415 |
| hydroxy | CC(=O)OCCCCCO | CC(=O)OC[CH]CCCO + [H] | 415 |
| mercapto | CC(=O)OCCCCCS | CC(=O)OC[CH]CCCS + [H] | 416 |
| benzyl | CC(=O)OCCCCCCc1ccccc1 | CC(=O)OC[CH]CCCCc1ccccc1 + [H] | 416 |
| nitro | CC(=O)OCCCCC[N+](=O)[O-] | CC(=O)OC[CH]CCC[N+](=O)[O-] + [H] | 416 |
| ethynyl | C#CCCCCCOC(C)=O | C#CCCC[CH]COC(C)=O + [H] | 416 |
| ethyl | CCCCCCCOC(C)=O | CCCCC[CH]COC(C)=O + [H] | 417 |
| cyclopropyl | CC(=O)OCCCCCC1CC1 | CC(=O)OC[CH]CCCC1CC1 + [H] | 417 |
| chloro | CC(=O)OCCCCCCl | CC(=O)OC[CH]CCCCl + [H] | 417 |
| methyl | CCCCCCOC(C)=O | CCCC[CH]COC(C)=O + [H] | 417 |
| tert-butyl | CC(=O)OCCCCCC(C)(C)C | CC(=O)OC[CH]CCCC(C)(C)C + [H] | 418 |
| methoxycarbonyl | COC(=O)CCCCCOC(C)=O | COC(=O)CCC[CH]COC(C)=O + [H] | 419 |

| substituent | molecule | product | bond dissociation enthalpy (kJ/mol) |
| --- | --- | --- | --- |
| methylsulfinyl | CS(=O)COCOCc1ccncc1 | CS(=O)CO[CH]OCc1ccncc1 + [H] | 405 |
| phenyl | c1ccc(COCOCc2ccncc2)cc1 | [CH](OCc1ccccc1)OCc1ccncc1 + [H] | 405 |
| H | COCOCc1ccncc1 | CO[CH]OCc1ccncc1 + [H] | 407 |
| dimethylphosphino | CP(C)COCOCc1ccncc1 | CP(C)CO[CH]OCc1ccncc1 + [H] | 410 |
| bromo | BrCOCOCc1ccncc1 | BrCO[CH]OCc1ccncc1 + [H] | 412 |
| methoxy | COCOCOCc1ccncc1 | COCO[CH]OCc1ccncc1 + [H] | 414 |

**Proton affinity**

| substituent | molecule | product | proton affinity (kJ/mol) |
| --- | --- | --- | --- |
| bromo | COC(=O)c1cccc(S(=O)(=O)NCBr)c1 | COC(=O)c1cccc(S(=O)(=[OH+])NCBr)c1 | 796 |
| chloro | COC(=O)c1cccc(S(=O)(=O)NCCl)c1 | COC(=O)c1cccc(S(=O)(=[OH+])NCCl)c1 | 797 |
| cyano | COC(=O)c1cccc(S(=O)(=O)NCC#N)c1 | COC(=O)c1cccc(S(=O)(=[OH+])NCC#N)c1 | 799 |
| fluoro | COC(=O)c1cccc(S(=O)(=O)NCF)c1 | COC(=O)c1cccc(S(=O)(=[OH+])NCF)c1 | 801 |
| nitro | COC(=O)c1cccc(S(=O)(=O)NC[N+](=O)[O-])c1 | COC(=O)c1cccc(S(=O)(=[OH+])NC[N+](=O)[O-])c1 | 807 |
| mercapto | COC(=O)c1cccc(S(=O)(=O)NCS)c1 | COC(=O)c1cccc(S(=O)(=[OH+])NCS)c1 | 815 |
| H | CNS(=O)(=O)c1cccc(C(=O)OC)c1 | CNS(=O)(=[OH+])c1cccc(C(=O)OC)c1 | 824 |
| hydroxy | COC(=O)c1cccc(S(=O)(=O)NCO)c1 | COC(=O)c1cccc(S(=O)(=[OH+])NCO)c1 | 828 |
| ethynyl | C#CCNS(=O)(=O)c1cccc(C(=O)OC)c1 | C#CCNS(=O)(=[OH+])c1cccc(C(=O)OC)c1 | 828 |
| vinyl | C=CCNS(=O)(=O)c1cccc(C(=O)OC)c1 | C=CCNS(=O)(=[OH+])c1cccc(C(=O)OC)c1 | 832 |
| ethyl | CCCNS(=O)(=O)c1cccc(C(=O)OC)c1 | CCCNS(=O)(=[OH+])c1cccc(C(=O)OC)c1 | 832 |
| methyl | CCNS(=O)(=O)c1cccc(C(=O)OC)c1 | CCNS(=O)(=[OH+])c1cccc(C(=O)OC)c1 | 834 |
| isopropyl | COC(=O)c1cccc(S(=O)(=O)NCC(C)C)c1 | COC(=O)c1cccc(S(=O)(=[OH+])NCC(C)C)c1 | 835 |
| methylthio | COC(=O)c1cccc(S(=O)(=O)NCSC)c1 | COC(=O)c1cccc(S(=O)(=[OH+])NCSC)c1 | 836 |
| cyclopropyl | COC(=O)c1cccc(S(=O)(=O)NCC2CC2)c1 | COC(=O)c1cccc(S(=O)(=[OH+])NCC2CC2)c1 | 836 |
| dimethylamino | COC(=O)c1cccc(S(=O)(=O)NCN(C)C)c1 | COC(=O)c1cccc(S(=O)(=[OH+])NCN(C)C)c1 | 842 |
| formyl | COC(=O)c1cccc(S(=O)(=O)NCC=O)c1 | COC(=O)c1cccc(S(=O)(=[OH+])NCC=O)c1 | 846 |
| methoxy | COCNS(=O)(=O)c1cccc(C(=O)OC)c1 | COCNS(=O)(=[OH+])c1cccc(C(=O)OC)c1 | 848 |
| carboxy | COC(=O)c1cccc(S(=O)(=O)NCC(=O)O)c1 | COC(=O)c1cccc(S(=O)(=[OH+])NCC(=O)O)c1 | 849 |
| hydroxymethyl | COC(=O)c1cccc(S(=O)(=O)NCCO)c1 | COC(=O)c1cccc(S(=O)(=[OH+])NCCO)c1 | 874 |